A relaxed molecule, calculated positions (Å). Atoms in the order of the SMILES, hydrogens last

atom	x (Å)	y (Å)	z (Å)
O1	-2.920	-0.625	-1.359
P2	-2.827	0.148	-0.130
O3	-3.971	1.201	0.117
O4	-2.834	-0.689	1.206
O5	-1.536	1.038	0.039
C6	-0.301	0.513	-0.327
C7	0.804	0.946	0.267
C8	2.157	0.457	-0.075
C9	2.779	-0.638	0.755
C10	2.369	-0.907	-0.667
H11	-4.303	1.561	-0.710
H12	-3.290	-1.527	1.090
H13	-0.336	-0.216	-1.125
H14	0.712	1.696	1.042
H15	2.844	1.224	-0.405
H16	2.166	-1.066	1.533
H17	3.832	-0.568	0.980
H18	1.507	-1.535	-0.823
H19	3.148	-1.014	-1.406

SMILES: O=P(O)(O)O/C=C/C1CC1